# Electron affinities of radicals, computed (isolated molecules, 298.15 K, ±0.5 kcal/mol)

radical: anion, electron affinity (kcal/mol)
[CH2]C(=O)N1CCC(C)C1: [CH2-]C(=O)N1CCC(C)C1, 34.2
CN(C)C[N]CC#N: CN(C)C[N-]CC#N, 40.8
CN(C)CN[CH]C#N: CN(C)CN[CH-]C#N, 25.2
CN(C)c1cc([O])on1: CN(C)c1cc([O-])on1, 58.5
N#C[CH]NC[N+](=O)[O-]: N#C[CH-]NC[N+](=O)[O-], 39.5
[O]C(=O)CCC1CC1: O=C([O-])CCC1CC1, 77.9
O=C(O)[CH]CC1CC1: O=C(O)[CH-]CC1CC1, 39.6
CC(C)(C#N)[CH]C(N)=O: CC(C)(C#N)[CH-]C(N)=O, 49.1
CC(C)(C#N)CC([NH])=O: CC(C)(C#N)CC([NH-])=O, 77.4
C=CC1CCN([S])CC1: C=CC1CCN([S-])CC1, 32.0
CCC1CC1C[O]: CCC1CC1C[O-], 43.7